Vibrations (calculated, gas phase, harmonic):

C[C@@H](N)Oc1ccccc1N, C8H12N2O

Frequencies (harmonic, cm-1): 46, 89, 147, 190, 233, 276, 290, 320, 338, 357, 431, 457, 492, 537, 555, 576, 615, 641, 745, 752, 788, 836, 850, 856, 916, 928, 965, 974, 1029, 1061, 1087, 1110, 1166, 1175, 1197, 1243, 1286, 1309, 1334, 1376, 1382, 1408, 1457, 1496, 1498, 1502, 1549, 1631, 1648, 1663, 1675, 3052, 3066, 3134, 3155, 3173, 3190, 3201, 3213, 3514, 3567, 3601, 3675
Zero-point energy: 123.0 kcal/mol
Entropy at 298.15 K (vibrations below 60 cm^-1 counted as 60): 418.1 J/(mol K)
Rotational constants (GHz): 2.046, 0.768, 0.601

NC(=O)c1cccc(CO)n1, C7H8N2O2

Frequencies (harmonic, cm-1): 35, 57, 150, 151, 190, 230, 261, 352, 372, 441, 447, 485, 497, 617, 619, 630, 721, 723, 775, 837, 924, 942, 1017, 1020, 1040, 1086, 1100, 1117, 1169, 1194, 1242, 1269, 1288, 1339, 1399, 1458, 1470, 1503, 1518, 1602, 1625, 1648, 1766, 3017, 3046, 3189, 3206, 3232, 3613, 3732, 3758
Zero-point energy: 93.1 kcal/mol
Entropy at 298.15 K (vibrations below 60 cm^-1 counted as 60): 417.1 J/(mol K)
Rotational constants (GHz): 1.751, 0.873, 0.584

C=C[C@@H](O/C=C/COC)C(C)C, C10H18O2

Frequencies (harmonic, cm-1): 34, 40, 67, 78, 96, 114, 147, 212, 222, 230, 245, 264, 268, 301, 358, 366, 387, 404, 476, 510, 571, 652, 696, 816, 857, 908, 936, 941, 946, 965, 971, 978, 1008, 1018, 1024, 1081, 1116, 1159, 1170, 1185, 1197, 1208, 1228, 1237, 1294, 1310, 1322, 1327, 1331, 1370, 1376, 1386, 1404, 1409, 1423, 1466, 1475, 1494, 1497, 1499, 1502, 1511, 1519, 1521, 1692, 1702, 2987, 2994, 3017, 3034, 3038, 3040, 3060, 3090, 3108, 3109, 3117, 3128, 3139, 3139, 3164, 3179, 3206, 3235
Zero-point energy: 166.3 kcal/mol
Entropy at 298.15 K (vibrations below 60 cm^-1 counted as 60): 503.9 J/(mol K)
Rotational constants (GHz): 1.806, 0.415, 0.387